# Geometry (computed, gas phase, Å, at the energy minimum)

13
C4H5ClFNO
H 1.1267 -0.0964 1.8719
F 0.3018 -1.2591 -2.2563
C 0.3235 -0.2658 1.1615
H -0.4988 -0.7603 1.6792
N 0.4995 -0.4662 -1.1415
Cl -1.5213 1.7898 1.2792
C -0.1657 0.9949 0.4547
C 0.7496 -1.1889 0.0310
H 0.6253 1.7338 0.3768
H -0.5323 1.2817 -1.6927
O 1.2018 -2.2960 0.0943
H -1.5466 0.0281 -0.9220
C -0.5636 0.5044 -0.9362

Structure: O=C1C[C@H](Cl)CN1F

26
C13H10N2O
H -3.1832 3.3519 2.5868
H -3.2017 3.5935 0.1205
H -1.7392 1.6366 3.6397
C -0.0097 0.1678 -1.7917
C 1.5544 -1.6150 -1.6085
C -1.7892 2.0363 -0.2146
H 3.7666 -2.8207 -0.7839
H 0.9325 -0.7498 -3.4911
H -0.5856 0.8691 -2.3780
C 3.1084 -3.3683 -1.4542
H 3.6815 -3.9684 -2.1519
H 2.4457 -3.9926 -0.8602
C -0.1127 0.1615 -0.3804
H -1.8158 2.1635 -1.2870
C -0.9614 1.0525 0.3654
C -0.1149 -0.0760 2.3501
C 0.8197 -0.7153 -2.4186
C -0.9566 0.9224 1.7663
N 1.4913 -1.6551 -0.3056
C 0.6664 -0.7780 0.3186
C -2.5629 2.7090 1.9795
H -0.1123 -0.1738 3.4316
N 0.6562 -0.8862 1.6901
C -2.5718 2.8443 0.5795
C -1.7622 1.7573 2.5645
O 2.3566 -2.4664 -2.2667

Structure: COc1ccc2c(ncc3ccccc32)n1

8
C2HNO4
C 0.6096 0.0035 -0.2035
O 1.7081 -0.0599 -0.6240
O 0.9209 0.6211 2.0565
H -0.8694 0.9870 1.1768
O -0.4578 -0.6441 -2.2153
C 0.1520 0.5923 1.1384
O -1.5031 -0.9295 -0.3154
N -0.5605 -0.5704 -1.0135

Structure: O=CC(=O)[N+](=O)[O-]

20
C9H5FN2O3
O -1.2084 4.5546 -0.0625
C 0.6734 -3.0070 -0.1424
O -1.1960 0.4485 -1.5448
N -1.7447 1.6691 -1.8756
C -0.4698 1.8539 0.0062
C 1.0015 -0.5913 1.2092
H 0.0059 2.3096 0.8524
H 1.1306 0.3441 1.7349
C -1.3002 2.4717 -0.9475
C 0.0517 -1.8591 -0.6128
C -0.4406 0.5630 -0.4274
O -2.4096 4.2620 -1.8552
N -1.6769 3.8749 -0.9666
C 1.4489 -2.9202 0.9999
H 2.2414 -1.7121 2.5749
H 0.5636 -3.9558 -0.6450
C 0.2107 -0.6451 0.0591
F 2.0493 -4.0247 1.4583
H -0.5579 -1.9044 -1.5028
C 1.6272 -1.7318 1.6877

Structure: O=[N+]([O-])c1cc(-c2ccc(F)cc2)on1

21
C6H13NO
C -1.7632 -1.6331 -0.2322
H 2.3935 0.5969 0.5168
C 1.9334 1.6637 -1.2668
O 0.4898 0.1468 -0.1334
H 0.8093 -1.8678 0.1614
H 1.0330 3.2531 -2.3016
N -1.0014 -1.3036 0.9613
H -2.6392 -0.6022 2.0371
H -1.7550 0.6787 1.1850
C -1.6493 -0.2604 1.7395
H -0.1160 2.0891 -1.4274
C 0.3604 -1.0150 0.6822
H 2.9416 1.9589 -1.5333
H -1.2649 -2.4395 -0.7683
C 1.8326 0.4409 -0.4158
H -1.0679 -0.0671 2.6398
C 0.8917 2.3749 -1.6895
H 0.8932 -0.8495 1.6250
H 2.3087 -0.4054 -0.9310
H -2.7530 -1.9780 0.0628
H -1.8772 -0.7812 -0.9116

Structure: C=CCOCN(C)C

22
C8H10O4
O 2.0965 1.8821 3.4629
H 0.8028 -0.1670 2.2633
C 0.1002 0.5924 1.9424
C -0.2503 1.6500 2.9342
H -1.0940 1.3136 0.3703
C -0.4025 0.5460 0.7019
C -0.0604 -0.4972 -0.2416
H -1.2310 0.1754 -1.8809
C 0.9665 2.2773 3.5643
H -0.8390 1.2334 3.7570
O 0.6316 3.3575 4.2989
H 0.6290 -1.2697 0.0805
H 0.7280 -2.5819 -4.6753
C -0.5430 -0.5615 -1.4907
H -0.8480 -2.2792 -5.4602
C -0.3489 -2.5430 -4.5351
C -0.1374 -1.6585 -2.3880
O -0.6931 -1.5125 -3.6046
H 1.4532 3.6897 4.6823
O 0.5928 -2.5746 -2.0970
H -0.8590 2.4356 2.4883
H -0.6941 -3.5079 -4.1732

Structure: COC(=O)/C=C/C=C/CC(=O)O